Computed geometry (gas phase, Å, at the energy minimum):

CN(CC(F)(F)F)[N+](=O)[O-], C3H5F3N2O2:

15
C3H5F3N2O2
F 0.12 -2.01 -0.96
F -0.51 -2.73 0.97
F -1.70 -1.27 -0.09
H 0.17 0.58 -1.93
C 0.87 0.86 -1.14
H -0.09 -0.41 1.88
O -1.45 1.31 1.45
C -0.46 -1.65 0.19
H 1.73 0.20 -1.17
N 0.29 0.72 0.19
H 1.19 1.88 -1.29
O -1.03 2.40 -0.38
C 0.32 -0.54 0.88
N -0.82 1.52 0.43
H 1.36 -0.86 0.96

Rotational constants (GHz): 2.370, 0.983, 0.843

CN(CC1CC1)[N+](=O)[O-], C5H10N2O2:

19
C5H10N2O2
H -1.90 1.00 -0.03
H 1.85 0.81 -0.16
N 1.50 -1.76 -0.34
O 1.22 -2.91 -0.62
H 0.40 -0.08 1.74
C -0.50 1.91 1.42
H -0.89 -0.37 -2.08
O 2.38 -1.40 0.44
H -2.06 0.35 1.66
C 0.04 0.58 0.96
H -1.14 -1.64 -0.87
C -0.44 -1.23 -1.60
C -1.44 0.85 0.93
N 0.79 -0.77 -0.98
C 0.81 0.53 -0.32
H -0.47 2.13 2.47
H 0.39 1.23 -1.04
H -0.33 2.76 0.77
H -0.22 -1.99 -2.34

Rotational constants (GHz): 3.124, 1.090, 0.939

CN(CC=O)[N+](=O)[O-], C3H6N2O3:

14
C3H6N2O3
H -1.68 0.86 0.99
H 0.19 1.88 0.11
N 0.11 -0.09 0.70
H -1.83 -0.64 0.05
C 0.65 0.93 -0.16
O 0.12 -2.29 0.98
C 0.41 0.68 -1.64
H 0.88 1.41 -2.32
N 0.73 -1.32 0.56
O 1.85 -1.33 0.08
C -1.33 -0.16 0.89
O -0.25 -0.24 -2.05
H -1.55 -0.70 1.80
H 1.72 1.03 0.00

Rotational constants (GHz): 3.043, 1.915, 1.615

CN(CCF)[N+](=O)[O-], C3H7FN2O2:

15
C3H7FN2O2
H 1.62 -0.44 1.98
H -0.89 -0.52 -1.79
H -1.04 1.20 -2.23
H -0.17 1.82 0.03
H -1.71 0.95 0.10
F 0.83 0.51 -1.95
H 1.91 -0.73 0.25
O -1.81 -1.38 0.47
C -0.66 0.86 -0.15
H 1.74 0.93 0.86
O -0.02 -2.19 1.41
N -0.04 -0.08 0.77
C 1.40 -0.10 0.98
C -0.51 0.48 -1.60
N -0.66 -1.30 0.88

Rotational constants (GHz): 3.241, 1.577, 1.298

CN(CN)[N+](=O)[O-], C2H7N3O2:

14
C2H7N3O2
H 1.01 -0.50 2.15
H -0.43 -1.44 1.75
H 1.07 -1.69 0.83
H 0.10 -1.36 -1.11
H 1.35 0.47 -2.00
N 0.34 0.45 -2.07
H -1.33 -0.31 -1.13
H -0.00 1.40 -2.02
O -0.63 1.27 2.06
C 0.45 -0.95 1.34
C -0.24 -0.34 -1.03
O -1.17 1.84 0.02
N 0.10 0.06 0.35
N -0.62 1.11 0.85

Rotational constants (GHz): 4.038, 2.459, 1.640

CN(CS(C)(=O)=O)[N+](=O)[O-], C3H8N2O4S:

18
C3H8N2O4S
H 2.47 -0.66 -0.86
O -0.52 0.88 -1.83
H -1.33 -1.53 -0.46
H 2.31 0.63 -2.08
C 1.90 0.20 -1.17
H 0.29 -1.85 0.22
S 0.27 -0.30 -1.59
H -1.51 1.75 0.66
H -2.51 0.38 0.15
C -0.40 -1.08 -0.11
O 1.33 -0.53 1.77
C -1.83 0.75 0.92
O 0.34 -1.34 -2.57
N -0.71 -0.17 0.96
H -2.33 0.76 1.89
N 0.30 0.13 1.84
O 0.07 1.03 2.63
H 1.86 0.95 -0.38

Rotational constants (GHz): 2.125, 0.857, 0.743